## Bonds broken and formed, calculated (isolated molecules, 298.15 K, bond dissociation enthalpies in kcal/mol, ±0.6 kcal/mol)

CC(=O)C=CC(C=O)Oc1ccccc1 + CCl (chloromethane) -> CC(C=O)Oc1ccccc1 + CC(=O)C=CCl
Broken: C-C in CC(=O)C=CC(C=O)Oc1ccccc1 85.8, C-Cl in CCl (chloromethane) 83.6
Formed: C-C in CC(C=O)Oc1ccccc1 77.0, C-Cl in CC(=O)C=CCl 94.0
ΔH = 169.4 - 171.0 = -1.6 kcal/mol